**Computed bond strengths (isolated molecules, 298.15 K, from a machine-learned potential, ±0.6 kcal/mol)**

**CN(C)CC(=O)N(C)CC(C)(C)C**

bond,radicals formed,bond dissociation enthalpy (kcal/mol)
C-N,[CH3] + C[N]CC(=O)N(C)CC(C)(C)C,78.8
C-N,C[N]C + [CH2]C(=O)N(C)CC(C)(C)C,75.9
C-C,[CH2]N(C)C + CN([C]=O)CC(C)(C)C,76.8
C-N,CN(C)C[C]=O + C[N]CC(C)(C)C,88.4
C-N,CN(C)CC(=O)[N]CC(C)(C)C + [CH3],88.4
C-N,C[N]C(=O)CN(C)C + [CH2]C(C)(C)C,91.0
C-C,[CH2]N(C)C(=O)CN(C)C + C[C](C)C,79.6
C-C,C[C](C)CN(C)C(=O)CN(C)C + [CH3],86.7
C-H,[CH2]N(C)CC(=O)N(C)CC(C)(C)C + [H],93.4
C-H,CN(C)[CH]C(=O)N(C)CC(C)(C)C + [H],84.1
C-H,[CH2]N(CC(C)(C)C)C(=O)CN(C)C + [H],92.3
C-H,CN(C)CC(=O)N(C)[CH]C(C)(C)C + [H],96.8
C-H,[CH2]C(C)(C)CN(C)C(=O)CN(C)C + [H],101.8

**CN(C)CC(=O)N(C)CC(F)(F)F**

bond,radicals formed,bond dissociation enthalpy (kcal/mol)
C-N,[CH3] + C[N]CC(=O)N(C)CC(F)(F)F,79.7
C-N,C[N]C + [CH2]C(=O)N(C)CC(F)(F)F,76.7
C-C,[CH2]N(C)C + CN([C]=O)CC(F)(F)F,78.8
C-N,CN(C)C[C]=O + C[N]CC(F)(F)F,90.2
C-N,CN(C)CC(=O)[N]CC(F)(F)F + [CH3],91.3
C-N,C[N]C(=O)CN(C)C + [CH2]C(F)(F)F,92.0
C-C,[CH2]N(C)C(=O)CN(C)C + F[C](F)F,92.2
C-F,CN(C)CC(=O)N(C)C[C](F)F + [F],127.6
C-H,[CH2]N(C)CC(=O)N(C)CC(F)(F)F + [H],94.0
C-H,CN(C)[CH]C(=O)N(C)CC(F)(F)F + [H],83.9
C-H,[CH2]N(CC(F)(F)F)C(=O)CN(C)C + [H],95.9
C-H,CN(C)CC(=O)N(C)[CH]C(F)(F)F + [H],95.3

**CN(C)CC(=O)N(C)CC(N)=O**

bond,radicals formed,bond dissociation enthalpy (kcal/mol)
C-N,[CH3] + C[N]CC(=O)N(C)CC(N)=O,79.7
C-N,C[N]C + [CH2]C(=O)N(C)CC(N)=O,75.8
C-C,[CH2]N(C)C + CN([C]=O)CC(N)=O,79.1
C-N,CN(C)C[C]=O + C[N]CC(N)=O,89.4
C-N,CN(C)CC(=O)[N]CC(N)=O + [CH3],89.5
C-N,C[N]C(=O)CN(C)C + [CH2]C(N)=O,89.5
C-C,[CH2]N(C)C(=O)CN(C)C + N[C]=O,82.1
C-N,CN(C)CC(=O)N(C)C[C]=O + [NH2],100.5
C-H,[CH2]N(C)CC(=O)N(C)CC(N)=O + [H],93.0
C-H,CN(C)[CH]C(=O)N(C)CC(N)=O + [H],83.4
C-H,[CH2]N(CC(N)=O)C(=O)CN(C)C + [H],93.7
C-H,CN(C)CC(=O)N(C)[CH]C(N)=O + [H],90.4
N-H,CN(C)CC(=O)N(C)CC([NH])=O + [H],114.7

**CN(C)CC(=O)N(C)CC1CC1**

bond,radicals formed,bond dissociation enthalpy (kcal/mol)
C-N,[CH3] + C[N]CC(=O)N(C)CC1CC1,78.9
C-N,C[N]C + [CH2]C(=O)N(C)CC1CC1,76.0
C-C,[CH2]N(C)C + CN([C]=O)CC1CC1,76.7
C-N,CN(C)C[C]=O + C[N]CC1CC1,89.6
C-N,CN(C)CC(=O)[N]CC1CC1 + [CH3],89.9
C-N,C[N]C(=O)CN(C)C + [CH2]C1CC1,88.1
C-C,[CH2]N(C)C(=O)CN(C)C + [CH]1CC1,91.6
C-H,[CH2]N(C)CC(=O)N(C)CC1CC1 + [H],92.7
C-H,CN(C)[CH]C(=O)N(C)CC1CC1 + [H],84.5
C-H,[CH2]N(CC1CC1)C(=O)CN(C)C + [H],92.6
C-H,CN(C)CC(=O)N(C)[CH]C1CC1 + [H],92.0
C-H,CN(C)CC(=O)N(C)C[C]1CC1 + [H],106.3
C-H,CN(C)CC(=O)N(C)CC1[CH]C1 + [H],108.9